Bonds broken and formed, calculated (gas phase, 298.15 K, bond dissociation enthalpies in kJ/mol, from a machine-learned potential, ±2 kJ/mol)

CC(C)c1nc(Cl)co1 + C → CCl + CC(C)c1ncco1: ΔH 11 kJ/mol
  broken: Cl-C in CC(C)c1nc(Cl)co1 419, C-H in C 438
  formed: Cl-C in CCl 350, C-H in CC(C)c1ncco1 496

CC(=O)Nc1cscc1C1CC1 + S → SC1CC1 + CC(=O)Nc1ccsc1: ΔH 35 kJ/mol
  broken: C-C in CC(=O)Nc1cscc1C1CC1 487, S-H in S 380
  formed: C-S in SC1CC1 349, C-H in CC(=O)Nc1ccsc1 483

COc1ccc(CC[Si](C)(C)C)cc1 + C → COc1ccc(C)cc1 + CC[Si](C)(C)C: ΔH 16 kJ/mol
  broken: C-C in COc1ccc(CC[Si](C)(C)C)cc1 423, C-H in C 438
  formed: C-C in COc1ccc(C)cc1 434, C-H in CC[Si](C)(C)C 411

C#CCN + [H][H] → N + C#CC: ΔH -88 kJ/mol
  broken: N-C in C#CCN 309, H-H in [H][H] 435
  formed: N-H in N 449, C-H in C#CC 383

CC(=O)Oc1ccc(N(C)C)nc1 + Cl → CC(=O)Oc1ccc(Cl)nc1 + CNC: ΔH 52 kJ/mol
  broken: C-N in CC(=O)Oc1ccc(N(C)C)nc1 402, Cl-H in Cl 431
  formed: C-Cl in CC(=O)Oc1ccc(Cl)nc1 388, N-H in CNC 393